Enthalpies of homolysis of C=CCC=C=CCC(C)=O, computed (gas phase, 298.15 K, machine-learned potential, ±0.5 kcal/mol)

bond: radicals formed | enthalpy of homolysis (kcal/mol)
C-C: vinyl radical, [CH]=C + [CH2]C=C=CCC(C)=O | 87.6
C-C: allyl radical, [CH2]C=C + [CH]=C=CCC(C)=O | 64.2
C-C: [CH]=C=CCC=C + [CH2]C(C)=O | 73.3
C-C: [CH2]C=C=CCC=C + acetyl radical, C[C]=O | 70.4
C-C: C=CCC=C=CC[C]=O + methyl radical, [CH3] | 84.4
C-H: [CH]=CCC=C=CCC(C)=O + hydrogen atom, [H] | 111.2
C-H: C=[C]CC=C=CCC(C)=O + hydrogen atom, [H] | 107.8
C-H: C=C[CH]C=C=CCC(C)=O + hydrogen atom, [H] | 76.5
C-H: C=CC[C]=C=CCC(C)=O + hydrogen atom, [H] | 87.3
C-H: C=CCC=C=[C]CC(C)=O + hydrogen atom, [H] | 88.3
C-H: C=CCC=C=C[CH]C(C)=O + hydrogen atom, [H] | 81.0
C-H: [CH2]C(=O)CC=C=CCC=C + hydrogen atom, [H] | 96.5